Geometry, computed (gas phase, Å, at the energy minimum)

21
C8H12O
H 0.261 -2.963 -0.512
C -0.173 -0.816 -0.121
C -0.267 1.819 -1.707
H -1.259 3.587 -2.299
H -2.190 -0.169 0.345
O 1.359 -1.837 1.557
C -1.343 1.272 -0.899
C -1.304 0.117 -0.212
H -0.636 -1.380 1.982
H 1.353 -0.447 3.097
H -1.473 -2.636 -0.029
C -0.359 2.988 -2.355
H 0.650 1.248 -1.788
C -0.443 -2.311 -0.020
H 0.737 -0.559 -0.643
C 0.053 -1.579 1.165
H 2.936 -0.993 2.500
C 1.928 -0.716 2.207
H -2.252 1.860 -0.857
H 1.963 0.147 1.538
H 0.458 3.368 -2.949
SMILES: C=C/C=C\[C@@H]1C[C@H]1OC